Proton affinities (calculated, gas phase, 298.15 K, from a machine-learned potential, ±0.5 kcal/mol)

**N#CCNc1cccc(N)c1**

ion formed,atom,proton affinity (kcal/mol)
N#CCNc1cccc([NH3+])c1,N,212.1
N#CC[NH2+]c1cccc(N)c1,N,208.8
[NH+]#CCNc1cccc(N)c1,N,192.5

**COC(=O)C(O)[N+](=O)[O-]**

ion formed,atom,proton affinity (kcal/mol)
COC(=[OH+])C(O)[N+](=O)[O-],O,186.8
COC(=O)C([OH2+])[N+](=O)[O-],O,175.7
C[OH+]C(=O)C(O)[N+](=O)[O-],O,166.4

**COC1CCN(OC)CC1**

ion formed,atom,proton affinity (kcal/mol)
COC1CC[NH+](OC)CC1,N,224.6

**[N-]=[N+]=NC(=O)c1ccc(C(=O)O)cc1**

ion formed,atom,proton affinity (kcal/mol)
[N-]=[N+]=NC(=[OH+])c1ccc(C(=O)O)cc1,O,196.2
[N-]=[N+]=NC(=O)c1ccc(C(O)=[OH+])cc1,O,192.9

**CC(C)(C)c1ccc([N+](=O)[O-])nc1**

ion formed,atom,proton affinity (kcal/mol)
CC(C)(C)c1ccc([N+](=O)[O-])[nH+]c1,N,215.2

**CC(=O)c1cnc(S)nc1**

ion formed,atom,proton affinity (kcal/mol)
CC(=O)c1cnc(S)[nH+]c1,N,211.0
CC(=[OH+])c1cnc(S)nc1,O,199.3
CC(=O)c1cnc([SH2+])nc1,S,180.1

**CN(C)CNC(=O)NCN**

ion formed,atom,proton affinity (kcal/mol)
C[NH+](C)CNC(=O)NCN,N,239.2
CN(C)CNC(=O)NC[NH3+],N,230.3

**COC(O)(CN)C[SiH3]**

ion formed,atom,proton affinity (kcal/mol)
COC(O)(C[NH3+])C[SiH3],N,223.4

**CCOC(=O)C(O)C#N**

ion formed,atom,proton affinity (kcal/mol)
CCOC(=[OH+])C(O)C#N,O,188.9
CCOC(=O)C(O)C#[NH+],N,185.4
CC[OH+]C(=O)C(O)C#N,O,170.3